Computed reaction enthalpies from bond strengths (isolated molecules, 298.15 K, bond dissociation enthalpies in kJ/mol, from a machine-learned potential, ±2 kJ/mol)

C=Cc1ccc(C)cn1 + O → C=Cc1ccc(CO)cn1 + [H][H]
Broken: C-H in C=Cc1ccc(C)cn1 369.7, O-H in O 496.4
Formed: C-O in C=Cc1ccc(CO)cn1 334.4, H-H in [H][H] 435.4
ΔH = 866.1 - 769.8 = 96.3 kJ/mol

CC(=O)OCC=CCCl + CCl → CCC=CCOC(C)=O + ClCl
Broken: C-Cl in CC(=O)OCC=CCCl 290.0, C-Cl in CCl 349.7
Formed: C-C in CCC=CCOC(C)=O 314.4, Cl-Cl in ClCl 242.0
ΔH = 639.7 - 556.4 = 83.3 kJ/mol

CS(=O)CCS(C)(=O)=O + CCl → CC(CS(C)=O)S(C)(=O)=O + Cl
Broken: C-H in CS(=O)CCS(C)(=O)=O 411.6, C-Cl in CCl 349.7
Formed: C-C in CC(CS(C)=O)S(C)(=O)=O 369.1, H-Cl in Cl 431.1
ΔH = 761.3 - 800.2 = -38.9 kJ/mol

CCc1c[nH]nn1 + Cl → ClCc1c[nH]nn1 + C
Broken: C-C in CCc1c[nH]nn1 336.2, Cl-H in Cl 431.1
Formed: C-Cl in ClCc1c[nH]nn1 306.1, C-H in C 438.0
ΔH = 767.3 - 744.1 = 23.2 kJ/mol